## Reaction thermochemistry, computed (gas phase, 298.15 K, ±0.02 eV)

reaction	type	reaction enthalpy (eV)	ΔG (eV)
C=CCC=CBr + [H][H] -> CCCC=CBr	hydrogenation of the C=C bond	-1.330	-0.945
C=CCC=CBr + Cl -> CC(Cl)CC=CBr	addition of hydrogen chloride to the C=C bond	-0.793	-0.308
C=CCC=CBr + [H][H] -> C=CCCCBr	hydrogenation of the C=C bond	-1.352	-0.964
C=CCC=CBr + Cl -> C=CCC=CCl + Br	exchange of bromine for chlorine	0.054	0.050
CC#CC=CBr + ClCl -> ClCC#CC=CBr + Cl	chlorination of a saturated carbon	-1.022	-0.980
CC#CC=CBr + C=CC=C -> CC#CC1CC=CCC1Br	Diels-Alder reaction with 1,3-butadiene	-1.722	-1.077
CC#CC=CBr + C -> C=CBr + CC#CC	exchange of groups with methane	0.270	0.233
CC#CC=CBr + Br -> CC#CCC(Br)Br	addition of hydrogen bromide to the C=C bond	-0.513	-0.048
CC(C)C=CBr + Br -> CC(C)C(Br)CBr	addition of hydrogen bromide to the C=C bond	-0.823	-0.345
CC(C)C=CBr + Cl -> CC(C)CC(Cl)Br	addition of hydrogen chloride to the C=C bond	-0.567	-0.096
CC(C)C=CBr + O -> CC(C)CC(O)Br	addition of water to the C=C bond	-0.589	-0.090
CC(C)C=CBr + C=CC=C -> CC(C)C1CC=CCC1Br	Diels-Alder reaction with 1,3-butadiene	-1.796	-1.135
CS(=O)C=CBr + Br -> CS(=O)CC(Br)Br	addition of hydrogen bromide to the C=C bond	-0.657	-0.192
CS(=O)C=CBr + C=CC=C -> CS(=O)C1CC=CCC1Br	Diels-Alder reaction with 1,3-butadiene	-1.912	-1.261
CS(=O)C=CBr + Cl -> CS(=O)C=CCl + Br	exchange of bromine for chlorine	0.057	0.058
CS(=O)C=CBr + ClCl -> O=S(C=CBr)CCl + Cl	chlorination of a saturated carbon	-1.069	-1.050
CSC=CBr + O -> CSC(O)CBr	addition of water to the C=C bond	-0.520	-0.025
CSC=CBr + Cl -> CSCC(Cl)Br	addition of hydrogen chloride to the C=C bond	-0.499	-0.030
CSC=CBr + BrBr -> CSC(Br)C(Br)Br	addition of bromine to the C=C bond	-0.929	-0.427
CSC=CBr + Br -> CSC(Br)CBr	addition of hydrogen bromide to the C=C bond	-0.686	-0.205
FC=CBr + C=CC=C -> FC1CC=CCC1Br	Diels-Alder reaction with 1,3-butadiene	-2.038	-1.395
FC=CBr + O -> OC(Br)CF	addition of water to the C=C bond	-0.638	-0.149
FC=CBr + [H][H] -> FCCBr	hydrogenation of the C=C bond	-1.382	-1.011
FC=CBr + Br -> FCC(Br)Br	addition of hydrogen bromide to the C=C bond	-0.657	-0.198